Computed positions (Å), molecules relaxed and distorted. Atoms in the order of the SMILES, hydrogens last

## C=C(C)/C=C/C=O

200 meV higher:
C1: at (0.587, -0.395, 2.161)
C2: at (0.330, 0.142, 0.952)
C3: at (0.668, 1.596, 0.687)
C4: at (-0.187, -0.656, -0.115)
C5: at (-0.511, -0.263, -1.333)
C6: at (-1.025, -1.154, -2.354)
O7: at (-1.297, -0.832, -3.516)
H8: at (0.405, -1.450, 2.326)
H9: at (1.017, 0.203, 2.967)
H10: at (1.056, 2.082, 1.544)
H11: at (-0.248, 2.123, 0.397)
H12: at (1.324, 1.704, -0.174)
H13: at (-0.396, -1.719, 0.114)
H14: at (-0.386, 0.805, -1.711)
H15: at (-1.171, -2.190, -1.982)

Relaxed:
C1: at (0.570, -0.401, 2.152)
C2: at (0.342, 0.156, 0.952)
C3: at (0.637, 1.600, 0.673)
C4: at (-0.211, -0.663, -0.118)
C5: at (-0.494, -0.233, -1.360)
C6: at (-1.045, -1.156, -2.352)
O7: at (-1.315, -0.846, -3.493)
H8: at (0.349, -1.443, 2.334)
H9: at (0.979, 0.175, 2.970)
H10: at (1.048, 2.085, 1.554)
H11: at (-0.270, 2.130, 0.378)
H12: at (1.351, 1.699, -0.143)
H13: at (-0.405, -1.704, 0.122)
H14: at (-0.329, 0.789, -1.677)
H15: at (-1.208, -2.189, -1.994)

## C=C[C@@H](OC/C=C/CCl)c1ccc([N+](=O)[O-])cc1

Relaxed:
C1: at (1.418, -2.126, -2.988)
C2: at (1.604, -1.625, -1.770)
C3: at (0.825, -0.483, -1.190)
O4: at (-0.099, -0.029, -2.162)
C5: at (-0.858, 1.103, -1.754)
C6: at (0.007, 2.279, -1.429)
C7: at (0.006, 2.873, -0.235)
C8: at (0.890, 4.014, 0.112)
Cl9: at (2.053, 3.508, 1.389)
C10: at (0.129, -0.907, 0.090)
C11: at (0.492, -0.350, 1.313)
C12: at (-0.147, -0.741, 2.485)
C13: at (-1.155, -1.687, 2.400)
N14: at (-1.841, -2.100, 3.630)
O15: at (-2.723, -2.941, 3.530)
O16: at (-1.491, -1.579, 4.679)
C17: at (-1.542, -2.257, 1.194)
C18: at (-0.888, -1.862, 0.038)
H19: at (0.673, -1.715, -3.651)
H20: at (2.016, -2.955, -3.337)
H21: at (2.354, -2.044, -1.109)
H22: at (1.523, 0.324, -0.933)
H23: at (-1.507, 1.318, -2.602)
H24: at (-1.487, 0.856, -0.893)
H25: at (0.679, 2.624, -2.209)
H26: at (-0.643, 2.503, 0.551)
H27: at (1.480, 4.344, -0.738)
H28: at (0.343, 4.854, 0.529)
H29: at (1.268, 0.403, 1.352)
H30: at (0.117, -0.323, 3.443)
H31: at (-2.331, -2.990, 1.181)
H32: at (-1.162, -2.289, -0.916)

9908 meV higher:
C1: at (1.407, -2.099, -2.934)
C2: at (1.639, -1.651, -1.644)
C3: at (0.678, -0.554, -1.069)
O4: at (-0.158, -0.041, -2.124)
C5: at (-0.801, 1.263, -1.656)
C6: at (0.113, 2.387, -1.542)
C7: at (-0.077, 2.782, -0.197)
C8: at (0.941, 3.943, -0.041)
Cl9: at (1.867, 3.472, 1.428)
C10: at (0.068, -0.885, 0.170)
C11: at (0.432, -0.301, 1.209)
C12: at (-0.110, -0.677, 2.481)
C13: at (-1.222, -1.815, 2.487)
N14: at (-1.717, -2.043, 3.752)
O15: at (-2.749, -3.007, 3.613)
O16: at (-1.521, -1.543, 4.669)
C17: at (-1.544, -2.196, 1.135)
C18: at (-0.865, -1.926, 0.034)
H19: at (0.667, -1.764, -3.552)
H20: at (1.977, -2.928, -3.270)
H21: at (2.491, -2.043, -1.121)
H22: at (1.515, 0.408, -0.934)
H23: at (-1.456, 1.250, -2.528)
H24: at (-1.528, 0.830, -0.971)
H25: at (0.689, 2.618, -2.269)
H26: at (-0.540, 2.367, 0.630)
H27: at (1.372, 4.375, -0.652)
H28: at (0.359, 4.794, 0.494)
H29: at (1.323, 0.491, 1.404)
H30: at (0.207, -0.459, 3.406)
H31: at (-2.261, -3.105, 1.207)
H32: at (-1.176, -2.236, -0.929)

## Brc1cc(-c2ccncc2)[nH]n1

332 meV higher:
Br1: at (3.936, 0.043, 3.048)
C2: at (2.606, -0.336, 1.800)
C3: at (1.507, 0.476, 1.474)
C4: at (0.841, -0.240, 0.497)
C5: at (-0.374, 0.059, -0.256)
C6: at (-0.611, -0.486, -1.517)
C7: at (-1.791, -0.168, -2.178)
N8: at (-2.725, 0.648, -1.682)
C9: at (-2.484, 1.172, -0.477)
C10: at (-1.344, 0.911, 0.269)
N11: at (1.540, -1.437, 0.266)
N12: at (2.639, -1.464, 1.109)
H13: at (1.262, 1.444, 1.869)
H14: at (0.114, -1.126, -2.001)
H15: at (-1.992, -0.580, -3.157)
H16: at (-3.248, 1.830, -0.085)
H17: at (-1.220, 1.352, 1.247)
H18: at (1.327, -2.157, -0.271)

Relaxed:
Br1: at (3.936, 0.043, 3.048)
C2: at (2.606, -0.336, 1.800)
C3: at (1.507, 0.476, 1.474)
C4: at (0.841, -0.240, 0.497)
C5: at (-0.374, 0.059, -0.256)
C6: at (-0.611, -0.486, -1.517)
C7: at (-1.791, -0.168, -2.178)
N8: at (-2.725, 0.648, -1.682)
C9: at (-2.484, 1.172, -0.477)
C10: at (-1.344, 0.911, 0.269)
N11: at (1.559, -1.375, 0.313)
N12: at (2.639, -1.464, 1.109)
H13: at (1.262, 1.444, 1.869)
H14: at (0.114, -1.126, -2.001)
H15: at (-1.992, -0.580, -3.157)
H16: at (-3.248, 1.830, -0.085)
H17: at (-1.220, 1.352, 1.247)
H18: at (1.327, -2.157, -0.271)

## C/N=C(\COC(F)(F)F)c1ccc(C#N)cc1

306 meV higher:
C1: at (-0.682, -1.024, -3.202)
N2: at (0.235, -0.606, -2.138)
C3: at (-0.220, -0.116, -1.024)
C4: at (-1.633, 0.073, -0.680)
O5: at (-2.100, -1.134, -0.005)
C6: at (-3.324, -1.013, 0.547)
F7: at (-4.279, -0.697, -0.337)
F8: at (-3.620, -2.204, 1.010)
F9: at (-3.344, -0.125, 1.541)
C10: at (0.808, 0.250, -0.027)
C11: at (0.470, 0.418, 1.348)
C12: at (1.379, 0.788, 2.289)
C13: at (2.714, 0.979, 1.909)
C14: at (3.695, 1.352, 2.873)
N15: at (4.494, 1.611, 3.682)
C16: at (3.068, 0.830, 0.591)
C17: at (2.142, 0.502, -0.362)
H18: at (-1.738, -1.121, -2.880)
H19: at (-0.303, -1.994, -3.482)
H20: at (-0.622, -0.376, -4.032)
H21: at (-2.278, 0.258, -1.578)
H22: at (-1.786, 0.922, 0.016)
H23: at (-0.555, 0.230, 1.669)
H24: at (1.108, 0.856, 3.363)
H25: at (4.103, 1.004, 0.275)
H26: at (2.389, 0.343, -1.416)

Relaxed:
C1: at (-0.682, -1.031, -3.165)
N2: at (0.220, -0.581, -2.126)
C3: at (-0.207, -0.114, -1.021)
C4: at (-1.666, 0.085, -0.675)
O5: at (-2.114, -1.122, -0.030)
C6: at (-3.327, -1.032, 0.535)
F7: at (-4.271, -0.665, -0.338)
F8: at (-3.646, -2.210, 1.030)
F9: at (-3.358, -0.135, 1.529)
C10: at (0.795, 0.273, 0.006)
C11: at (0.437, 0.425, 1.347)
C12: at (1.389, 0.763, 2.300)
C13: at (2.711, 0.965, 1.912)
C14: at (3.696, 1.323, 2.890)
N15: at (4.492, 1.615, 3.679)
C16: at (3.080, 0.818, 0.571)
C17: at (2.128, 0.470, -0.369)
H18: at (-1.730, -1.119, -2.876)
H19: at (-0.337, -2.007, -3.501)
H20: at (-0.596, -0.353, -4.014)
H21: at (-2.264, 0.263, -1.563)
H22: at (-1.785, 0.929, 0.003)
H23: at (-0.581, 0.255, 1.669)
H24: at (1.112, 0.867, 3.338)
H25: at (4.108, 0.978, 0.280)
H26: at (2.396, 0.342, -1.408)

## CC(=O)CC/C(O)=C\[Si](C)(C)C

Relaxed:
C1: at (-0.493, -3.901, -2.317)
C2: at (-1.052, -2.567, -1.912)
O3: at (-2.233, -2.311, -2.042)
C4: at (-0.067, -1.566, -1.356)
C5: at (-0.600, -0.140, -1.203)
C6: at (-1.439, 0.073, 0.026)
O7: at (-2.666, -0.509, 0.002)
C8: at (-1.049, 0.776, 1.101)
Si9: at (0.559, 1.655, 1.364)
C10: at (2.029, 0.505, 1.170)
C11: at (0.548, 2.306, 3.115)
C12: at (0.771, 3.098, 0.188)
H13: at (0.129, -3.774, -3.204)
H14: at (-1.299, -4.593, -2.536)
H15: at (0.147, -4.300, -1.529)
H16: at (0.286, -1.950, -0.394)
H17: at (0.807, -1.576, -2.014)
H18: at (-1.188, 0.119, -2.087)
H19: at (0.246, 0.542, -1.172)
H20: at (-2.743, -1.050, -0.799)
H21: at (-1.782, 0.816, 1.904)
H22: at (1.949, -0.341, 1.855)
H23: at (2.958, 1.032, 1.394)
H24: at (2.115, 0.107, 0.158)
H25: at (1.467, 2.847, 3.341)
H26: at (0.453, 1.491, 3.833)
H27: at (-0.290, 2.989, 3.273)
H28: at (1.713, 3.617, 0.374)
H29: at (-0.042, 3.815, 0.321)
H30: at (0.763, 2.787, -0.857)

11245 meV higher:
C1: at (-0.430, -3.982, -2.381)
C2: at (-1.017, -2.640, -1.812)
O3: at (-2.232, -2.235, -1.872)
C4: at (0.138, -1.583, -1.247)
C5: at (-0.551, -0.173, -1.223)
C6: at (-1.438, 0.176, 0.140)
O7: at (-2.676, -0.579, 0.208)
C8: at (-1.044, 0.844, 1.194)
Si9: at (0.491, 1.864, 1.312)
C10: at (1.849, 0.440, 1.135)
C11: at (0.454, 2.339, 3.095)
C12: at (0.655, 2.989, 0.304)
H13: at (0.131, -3.936, -3.216)
H14: at (-1.241, -4.419, -2.617)
H15: at (0.358, -4.240, -1.549)
H16: at (0.409, -2.031, -0.356)
H17: at (0.797, -1.617, -1.741)
H18: at (-1.107, 0.181, -2.082)
H19: at (0.322, 0.445, -1.242)
H20: at (-2.633, -1.087, -0.734)
H21: at (-1.909, 0.941, 1.906)
H22: at (1.885, -0.301, 1.750)
H23: at (2.973, 0.923, 1.472)
H24: at (2.040, -0.213, 0.019)
H25: at (1.226, 2.735, 3.387)
H26: at (0.452, 1.463, 3.977)
H27: at (-0.419, 3.148, 3.232)
H28: at (1.779, 3.571, 0.406)
H29: at (0.081, 3.708, 0.222)
H30: at (0.784, 2.738, -0.923)

## CP(C)[C@@H]1C[C@@H]1B(O)O

Relaxed:
C1: at (-1.578, 1.736, -1.381)
P2: at (-0.095, 1.064, -0.534)
C3: at (0.864, 0.499, -1.993)
C4: at (-0.758, -0.533, 0.011)
C5: at (-1.245, -0.677, 1.426)
C6: at (0.041, -1.347, 1.026)
B7: at (1.444, -0.863, 1.518)
O8: at (2.545, -1.360, 0.884)
O9: at (1.649, -0.002, 2.558)
H10: at (-1.312, 2.649, -1.912)
H11: at (-2.339, 1.983, -0.643)
H12: at (-1.992, 1.021, -2.095)
H13: at (1.713, -0.093, -1.650)
H14: at (0.256, -0.107, -2.666)
H15: at (1.244, 1.362, -2.538)
H16: at (-1.288, -1.116, -0.735)
H17: at (-1.193, 0.204, 2.055)
H18: at (-2.111, -1.297, 1.600)
H19: at (-0.031, -2.414, 0.854)
H20: at (3.354, -1.018, 1.272)
H21: at (0.831, 0.309, 2.945)

7690 meV higher:
C1: at (-1.400, 1.739, -1.453)
P2: at (-0.209, 1.003, -0.606)
C3: at (0.838, 0.292, -2.154)
C4: at (-0.728, -0.565, -0.181)
C5: at (-1.098, -0.761, 1.482)
C6: at (0.032, -1.302, 0.970)
B7: at (1.457, -0.841, 1.537)
O8: at (2.554, -1.253, 0.712)
O9: at (1.738, -0.135, 2.569)
H10: at (-1.196, 2.614, -1.900)
H11: at (-2.170, 1.968, -0.662)
H12: at (-1.950, 1.013, -2.174)
H13: at (1.665, -0.053, -1.711)
H14: at (0.153, -0.073, -2.395)
H15: at (1.342, 1.339, -2.610)
H16: at (-1.315, -1.084, -0.588)
H17: at (-1.151, 0.197, 2.095)
H18: at (-2.254, -1.284, 1.531)
H19: at (-0.030, -2.507, 0.977)
H20: at (3.259, -1.018, 1.253)
H21: at (1.042, 0.321, 3.086)